Computed reaction thermochemistry (isolated molecules, 298.15 K, ±0.6 kcal/mol)

reaction                                                                         type                                              reaction enthalpy (kcal/mol)
CC(O)CP(=O)(O)O -> CC=CP(=O)(O)O + water, O                                      loss of water                                     13.4
CC(O)CP(=O)(O)O + chlorine, ClCl -> CC(O)C(Cl)P(=O)(O)O + hydrogen chloride, Cl  chlorination of a saturated carbon                -24.9
CC(O)CP(=O)(O)O + chlorine, ClCl -> O=P(O)(O)CC(O)CCl + hydrogen chloride, Cl    chlorination of a saturated carbon                -28.7
CC(O)CP(=O)(O)O -> CC(=O)CP(=O)(O)O + hydrogen, [H][H]                           loss of hydrogen from the alcohol                 14.6
CCC(O)CC(=O)O + methylamine, CN -> CCC(O)CC(=O)NC + water, O                     condensation of the acid with methylamine         -7.0
CCC(O)CC(=O)O + chlorine, ClCl -> CC(Cl)C(O)CC(=O)O + hydrogen chloride, Cl      chlorination of a saturated carbon                -30.6
CCC(O)CC(=O)O + methane, C -> CCC(O)CC + formic acid, O=CO                       exchange of groups with methane                   12.2
CCC(O)CC(=O)O -> CCC=CC(=O)O + water, O                                          loss of water                                     11.4
CCC(O)CC(=O)OC + methane, C -> CCC(O)CC + methyl formate, COC=O                  exchange of groups with methane                   11.4
CCC(O)CC(=O)OC + chlorine, ClCl -> CCC(O)C(Cl)C(=O)OC + hydrogen chloride, Cl    chlorination of a saturated carbon                -26.2
CCC(O)CC(=O)OC + chlorine, ClCl -> COC(=O)CC(O)C(C)Cl + hydrogen chloride, Cl    chlorination of a saturated carbon                -31.6
CCC(O)CC(=O)OC + water, O -> CCC(O)CC(=O)O + methanol, CO                        hydrolysis of the C(=O)-O bond                    4.2
CCC(O)CC(N)=O + chlorine, ClCl -> CCC(O)C(Cl)C(N)=O + hydrogen chloride, Cl      chlorination of a saturated carbon                -27.7
CCC(O)CC(N)=O + methane, C -> CCC(O)CC + formamide, NC=O                         exchange of groups with methane                   11.9
CCC(O)CC(N)=O -> CCC(=O)CC(N)=O + hydrogen, [H][H]                               loss of hydrogen from the alcohol                 15.6
CCC(O)CC(N)=O + chlorine, ClCl -> NC(=O)CC(O)CCCl + hydrogen chloride, Cl        chlorination of a saturated carbon                -28.2
CCC(O)CC1CC1 + chlorine, ClCl -> CCC(O)CC1CC1Cl + hydrogen chloride, Cl          chlorination of a saturated carbon                -27.9
CCC(O)CC1CC1 + hydrogen, [H][H] -> CCCCC(O)CC                                    opening of the three-membered ring with hydrogen  -34.3
CCC(O)CC1CC1 -> CC=CCC1CC1 + water, O                                            loss of water                                     10.8
CCC(O)CC1CC1 -> CCC(=O)CC1CC1 + hydrogen, [H][H]                                 loss of hydrogen from the alcohol                 14.5
CCC(O)CCO + methane, C -> 2 1-propanol, CCCO                                     exchange of groups with methane                   8.3
CCC(O)CCO + methane, C -> CCC(O)CC + methanol, CO                                exchange of groups with methane                   7.1
CCC(O)CCO -> CCC(O)CC=O + hydrogen, [H][H]                                       loss of hydrogen from the alcohol                 15.9
CCC(O)CCO -> C=CC(O)CC + water, O                                                loss of water                                     10.1
CCC(O)CN=[N+]=[N-] + methane, C -> CCC(C)O + methyl azide, CN=[N+]=[N-]          exchange of groups with methane                   5.7
CCC(O)CN=[N+]=[N-] + acetylene, C#C -> CCC(O)Cn1ccnn1                            addition of acetylene to the azide                -67.0
CCC(O)CN=[N+]=[N-] -> CCC=CN=[N+]=[N-] + water, O                                loss of water                                     9.0
CCC(O)CN=[N+]=[N-] + hydrogen, [H][H] -> CCC(O)CN + nitrogen, N#N                reduction of the azide with hydrogen              -77.5
CCC(O)COC + methane, C -> 1-propanol, CCCO + CCOC                                exchange of groups with methane                   8.0
CCC(O)COC + chlorine, ClCl -> CCC(O)COCCl + hydrogen chloride, Cl                chlorination of a saturated carbon                -31.8
CCC(O)COC -> CCC=COC + water, O                                                  loss of water                                     9.2
CCC(O)COC + chlorine, ClCl -> COCC(O)C(C)Cl + hydrogen chloride, Cl              chlorination of a saturated carbon                -31.0